Computed electron affinities of radicals (isolated molecules, 298.15 K, ±0.03 eV):

radical: anion, electron affinity (eV)
CC(C)(C)C1(Oc2nnon2)C[C](C(N)=O)CCC1CCO: CC(C)(C)C1(Oc2nnon2)C[C-](C(N)=O)CCC1CCO, 1.833
CC(C)(C)C1(Oc2nnon2)CC(C(N)=O)CCC1CC[O]: CC(C)(C)C1(Oc2nnon2)CC(C(N)=O)CCC1CC[O-], 2.427
CC(C)(C)C1(Oc2nnon2)CC(C([NH])=O)CCC1CCO: CC(C)(C)C1(Oc2nnon2)CC(C([NH-])=O)CCC1CCO, 3.119
C[Si](C)(C)C(=O)[CH]C(=O)F: C[Si](C)(C)C(=O)[CH-]C(=O)F, 3.386